A relaxed molecule, computed positions (Å). Atoms in no particular order

20
C6H12SSi
C -2.075 -1.455 -3.112
C 1.261 0.481 0.217
H -0.751 -0.161 2.826
H -2.706 -2.239 -3.523
H -2.700 -0.665 -2.705
Si -0.462 1.254 2.516
C 1.037 1.376 1.432
H -0.210 1.969 3.784
H -1.443 -1.061 -3.904
S -1.071 -2.212 -1.821
C 2.106 0.308 1.447
H -1.643 1.855 1.866
H 0.377 -0.300 -2.239
H 1.924 -0.575 2.043
H 1.740 0.965 -0.623
H -0.167 -1.127 0.660
C 0.283 -0.558 -0.146
C -0.050 -0.853 -1.408
H 1.413 2.383 1.295
H 3.138 0.620 1.400

Bonds of each atom but hydrogen, with their lengths:
C1: H4 1.087, H5 1.086, H9 1.087, S10 1.802
C2: C7 1.526, C11 1.502, H15 1.081, C17 1.472
Si6: H3 1.477, C7 1.854, H8 1.477, H12 1.476
C7: C2 1.526, Si6 1.854, C11 1.511, H19 1.084
S10: C1 1.802, C18 1.749
C11: C2 1.502, C7 1.511, H14 1.081, H20 1.079
C17: C2 1.472, H16 1.084, C18 1.338
C18: S10 1.749, H13 1.086, C17 1.338

Double bond: C17=C18

SMILES: CS/C=C/[C@@H]1C[C@@H]1[SiH3]

Atoms in the order of the SMILES: C1, S10, C18, C17, C2, C11, C7, Si6